Electron affinities of radicals (calculated, isolated molecules, 298.15 K, ±0.6 kcal/mol):

radical: anion | electron affinity (kcal/mol)
- CS(=O)(=O)C=NC(=O)C[CH]C(=O)O: CS(=O)(=O)C=NC(=O)C[CH-]C(=O)O | 63.0
- CS(=O)(=O)C=NC(=O)[CH]CC(=O)O: CS(=O)(=O)C=NC(=O)[CH-]CC(=O)O | 68.0
- [CH2]S(=O)(=O)C=NC(=O)CCC(=O)O: [CH2-]S(=O)(=O)C=NC(=O)CCC(=O)O | 72.0
- CS(=O)(=O)C=NC(=O)CCC([O])=O: CS(=O)(=O)C=NC(=O)CCC(=O)[O-] | 95.7